Conformers of CCc1ccc([S@@](C)=O)cc1, computed (gas phase, atoms numbered as in the SMILES, hydrogens last, from a machine-learned potential, ±0.4 kJ/mol)

| conformer | shape | relative energy (kJ/mol) |
| --- | --- | --- |
| 1 | C1-C2-C3-C4 88°; C5-C6-S7-C8 78° | 0.00 |
| 2 | C1-C2-C3-C4 91°; C5-C6-S7-C8 -103° | 0.08 |